Bond lengths and angles (calculated, gas phase, atoms numbered as in the SMILES, hydrogens last)

CC(C)(C)[C@@H]1C=C[C@@H](C2CC2)C=C1

{"bond": "C1-C2", "length_angstrom": 1.529}
{"bond": "C2-C3", "length_angstrom": 1.526}
{"bond": "C2-C4", "length_angstrom": 1.529}
{"bond": "C2-C5", "length_angstrom": 1.561}
{"bond": "C5-C6", "length_angstrom": 1.502}
{"bond": "C6=C7", "length_angstrom": 1.334}
{"bond": "C7-C8", "length_angstrom": 1.499}
{"bond": "C8-C9", "length_angstrom": 1.516}
{"bond": "C9-C10", "length_angstrom": 1.500}
{"bond": "C10-C11", "length_angstrom": 1.507}
{"bond": "C8-C12", "length_angstrom": 1.499}
{"bond": "C12=C13", "length_angstrom": 1.334}
{"bond": "C13-C5", "length_angstrom": 1.502}
{"bond": "C11-C9", "length_angstrom": 1.500}
{"bond": "C1-H14", "length_angstrom": 1.089}
{"bond": "C1-H15", "length_angstrom": 1.091}
{"bond": "C1-H16", "length_angstrom": 1.092}
{"bond": "C3-H17", "length_angstrom": 1.090}
{"bond": "C3-H18", "length_angstrom": 1.091}
{"bond": "C3-H19", "length_angstrom": 1.090}
{"bond": "C4-H20", "length_angstrom": 1.089}
{"bond": "C4-H21", "length_angstrom": 1.092}
{"bond": "C4-H22", "length_angstrom": 1.091}
{"bond": "C5-H23", "length_angstrom": 1.099}
{"bond": "C6-H24", "length_angstrom": 1.083}
{"bond": "C7-H25", "length_angstrom": 1.084}
{"bond": "C8-H26", "length_angstrom": 1.099}
{"bond": "C9-H27", "length_angstrom": 1.083}
{"bond": "C10-H28", "length_angstrom": 1.079}
{"bond": "C10-H29", "length_angstrom": 1.081}
{"bond": "C11-H30", "length_angstrom": 1.081}
{"bond": "C11-H31", "length_angstrom": 1.079}
{"bond": "C12-H32", "length_angstrom": 1.084}
{"bond": "C13-H33", "length_angstrom": 1.083}

{"angle": "C1-C2-C3", "value_degrees": 109.4}
{"angle": "C1-C2-C4", "value_degrees": 108.1}
{"angle": "C1-C2-C5", "value_degrees": 109.5}
{"angle": "C3-C2-C4", "value_degrees": 109.4}
{"angle": "C3-C2-C5", "value_degrees": 110.8}
{"angle": "C4-C2-C5", "value_degrees": 109.5}
{"angle": "C2-C5-C6", "value_degrees": 112.6}
{"angle": "C2-C5-C13", "value_degrees": 112.5}
{"angle": "C6-C5-C13", "value_degrees": 111.0}
{"angle": "C5-C6-C7", "value_degrees": 124.4}
{"angle": "C6-C7-C8", "value_degrees": 124.1}
{"angle": "C7-C8-C9", "value_degrees": 110.4}
{"angle": "C7-C8-C12", "value_degrees": 111.6}
{"angle": "C9-C8-C12", "value_degrees": 110.5}

CC(C)(C)[C@@H]1C=C[C@@H](C2CCC2)C=C1

{"bond": "C1-C2", "length_angstrom": 1.529}
{"bond": "C2-C3", "length_angstrom": 1.526}
{"bond": "C2-C4", "length_angstrom": 1.529}
{"bond": "C2-C5", "length_angstrom": 1.561}
{"bond": "C5-C6", "length_angstrom": 1.502}
{"bond": "C6=C7", "length_angstrom": 1.334}
{"bond": "C7-C8", "length_angstrom": 1.497}
{"bond": "C8-C9", "length_angstrom": 1.526}
{"bond": "C9-C10", "length_angstrom": 1.546}
{"bond": "C10-C11", "length_angstrom": 1.544}
{"bond": "C11-C12", "length_angstrom": 1.544}
{"bond": "C8-C13", "length_angstrom": 1.497}
{"bond": "C13=C14", "length_angstrom": 1.334}
{"bond": "C14-C5", "length_angstrom": 1.502}
{"bond": "C12-C9", "length_angstrom": 1.546}
{"bond": "C1-H15", "length_angstrom": 1.091}
{"bond": "C1-H16", "length_angstrom": 1.089}
{"bond": "C1-H17", "length_angstrom": 1.092}
{"bond": "C3-H18", "length_angstrom": 1.091}
{"bond": "C3-H19", "length_angstrom": 1.090}
{"bond": "C3-H20", "length_angstrom": 1.090}
{"bond": "C4-H21", "length_angstrom": 1.089}
{"bond": "C4-H22", "length_angstrom": 1.092}
{"bond": "C4-H23", "length_angstrom": 1.091}
{"bond": "C5-H24", "length_angstrom": 1.099}
{"bond": "C6-H25", "length_angstrom": 1.083}
{"bond": "C7-H26", "length_angstrom": 1.085}
{"bond": "C8-H27", "length_angstrom": 1.099}
{"bond": "C9-H28", "length_angstrom": 1.093}
{"bond": "C10-H29", "length_angstrom": 1.092}
{"bond": "C10-H30", "length_angstrom": 1.088}
{"bond": "C11-H31", "length_angstrom": 1.088}
{"bond": "C11-H32", "length_angstrom": 1.089}
{"bond": "C12-H33", "length_angstrom": 1.092}
{"bond": "C12-H34", "length_angstrom": 1.088}
{"bond": "C13-H35", "length_angstrom": 1.085}
{"bond": "C14-H36", "length_angstrom": 1.083}

{"angle": "C1-C2-C3", "value_degrees": 109.4}
{"angle": "C1-C2-C4", "value_degrees": 107.9}
{"angle": "C1-C2-C5", "value_degrees": 109.6}
{"angle": "C3-C2-C4", "value_degrees": 109.4}
{"angle": "C3-C2-C5", "value_degrees": 110.8}
{"angle": "C4-C2-C5", "value_degrees": 109.6}
{"angle": "C2-C5-C6", "value_degrees": 112.5}
{"angle": "C2-C5-C14", "value_degrees": 112.5}
{"angle": "C6-C5-C14", "value_degrees": 111.0}
{"angle": "C5-C6-C7", "value_degrees": 124.4}
{"angle": "C6-C7-C8", "value_degrees": 124.2}
{"angle": "C7-C8-C9", "value_degrees": 110.4}
{"angle": "C7-C8-C13", "value_degrees": 111.6}
{"angle": "C9-C8-C13", "value_degrees": 110.5}

CC(C)(C)[C@@H]1C=C[C@H]([C@H]2CO2)C=C1

{"bond": "C1-C2", "length_angstrom": 1.526}
{"bond": "C2-C3", "length_angstrom": 1.529}
{"bond": "C2-C4", "length_angstrom": 1.529}
{"bond": "C2-C5", "length_angstrom": 1.562}
{"bond": "C5-C6", "length_angstrom": 1.502}
{"bond": "C6=C7", "length_angstrom": 1.333}
{"bond": "C7-C8", "length_angstrom": 1.499}
{"bond": "C8-C9", "length_angstrom": 1.512}
{"bond": "C9-C10", "length_angstrom": 1.460}
{"bond": "C10-O11", "length_angstrom": 1.432}
{"bond": "C8-C12", "length_angstrom": 1.499}
{"bond": "C12=C13", "length_angstrom": 1.333}
{"bond": "C13-C5", "length_angstrom": 1.502}
{"bond": "O11-C9", "length_angstrom": 1.428}
{"bond": "C1-H14", "length_angstrom": 1.090}
{"bond": "C1-H15", "length_angstrom": 1.091}
{"bond": "C1-H16", "length_angstrom": 1.090}
{"bond": "C3-H17", "length_angstrom": 1.091}
{"bond": "C3-H18", "length_angstrom": 1.092}
{"bond": "C3-H19", "length_angstrom": 1.089}
{"bond": "C4-H20", "length_angstrom": 1.089}
{"bond": "C4-H21", "length_angstrom": 1.092}
{"bond": "C4-H22", "length_angstrom": 1.090}
{"bond": "C5-H23", "length_angstrom": 1.098}
{"bond": "C6-H24", "length_angstrom": 1.083}
{"bond": "C7-H25", "length_angstrom": 1.084}
{"bond": "C8-H26", "length_angstrom": 1.096}
{"bond": "C9-H27", "length_angstrom": 1.085}
{"bond": "C10-H28", "length_angstrom": 1.083}
{"bond": "C10-H29", "length_angstrom": 1.082}
{"bond": "C12-H30", "length_angstrom": 1.083}
{"bond": "C13-H31", "length_angstrom": 1.083}

{"angle": "C1-C2-C3", "value_degrees": 109.4}
{"angle": "C1-C2-C4", "value_degrees": 109.4}
{"angle": "C1-C2-C5", "value_degrees": 110.9}
{"angle": "C3-C2-C4", "value_degrees": 108.2}
{"angle": "C3-C2-C5", "value_degrees": 109.4}
{"angle": "C4-C2-C5", "value_degrees": 109.5}
{"angle": "C2-C5-C6", "value_degrees": 112.4}
{"angle": "C2-C5-C13", "value_degrees": 112.5}
{"angle": "C6-C5-C13", "value_degrees": 111.1}
{"angle": "C5-C6-C7", "value_degrees": 124.3}
{"angle": "C6-C7-C8", "value_degrees": 123.6}
{"angle": "C7-C8-C9", "value_degrees": 110.4}
{"angle": "C7-C8-C12", "value_degrees": 111.8}
{"angle": "C9-C8-C12", "value_degrees": 110.5}